## Conformers, computed (gas phase, atoms numbered as in the SMILES, hydrogens last, ±0.1 kcal/mol)

### CC(C)(C)/C=C\c1ccccc1

| conformer | shape | ΔE (kcal/mol) |
| --- | --- | --- |
| 1 | C1-C2-C5-C6 101°; C5-C6-C7-C8 -76° | 0.00 |
| 2 | C1-C2-C5-C6 137°; C5-C6-C7-C8 82° | 0.07 |
| 3 | C1-C2-C5-C6 0°; C5-C6-C7-C8 89° | 0.12 |

### CC(C)/C=C/C(C)C

| conformer | shape | ΔE (kcal/mol) |
| --- | --- | --- |
| 1 | C1-C2-C4-C5 118°; C4-C5-C6-C7 119° | 0.00 |
| 2 | C1-C2-C4-C5 -121°; C4-C5-C6-C7 121° | 0.30 |
| 3 | C1-C2-C4-C5 122°; C4-C5-C6-C7 122° | 0.68 |

### CC(C)/C=C/C1CC1

| conformer | shape | ΔE (kcal/mol) |
| --- | --- | --- |
| 1 | C1-C2-C4-C5 -120°; C4-C5-C6-C7 23° | 0.00 |
| 2 | C1-C2-C4-C5 2°; C4-C5-C6-C7 -24° | 0.37 |
| 3 | C1-C2-C4-C5 123°; C4-C5-C6-C7 -23° | 0.41 |
| 4 | C1-C2-C4-C5 -119°; C4-C5-C6-C7 -35° | 0.73 |

### CC(C)/C=C\C1CC1

| conformer | shape | ΔE (kcal/mol) |
| --- | --- | --- |
| 1 | C1-C2-C4-C5 -115°; C4-C5-C6-C7 121° | 0.00 |
| 2 | C1-C2-C4-C5 -121°; C4-C5-C6-C7 -76° | 0.13 |
| 3 | C1-C2-C4-C5 120°; C4-C5-C6-C7 36° | 1.60 |
| 4 | C1-C2-C4-C5 9°; C4-C5-C6-C7 142° | 1.68 |
| 5 | C1-C2-C4-C5 27°; C4-C5-C6-C7 152° | 2.99 |

### CC(C)/C=C/CC#N

| conformer | shape | ΔE (kcal/mol) |
| --- | --- | --- |
| 1 | C1-C2-C4-C5 119°; C4-C5-C6-C7 0° | 0.00 |
| 2 | C1-C2-C4-C5 -119°; C4-C5-C6-C7 122° | 0.64 |
| 3 | C1-C2-C4-C5 122°; C4-C5-C6-C7 120° | 0.87 |
| 4 | C1-C2-C4-C5 -122°; C4-C5-C6-C7 124° | 0.88 |

### CC(C)/C=C/CCl

| conformer | shape | ΔE (kcal/mol) |
| --- | --- | --- |
| 1 | C1-C2-C4-C5 118°; C4-C5-C6-Cl7 -118° | 0.00 |
| 2 | C1-C2-C4-C5 -3°; C4-C5-C6-Cl7 115° | 0.23 |
| 3 | C1-C2-C4-C5 120°; C4-C5-C6-Cl7 -120° | 0.26 |
| 4 | C1-C2-C4-C5 118°; C4-C5-C6-Cl7 0° | 0.90 |